# Enthalpies of isomers (computed, isolated molecules, 298.15 K)

## C9H16BNO7 (±0.3 kcal/mol)

isomer                                           enthalpy above the lowest of these (kcal/mol)
O=C(O)[C@@]1([N+](=O)[O-])CCCOC[C@H](CB(O)O)C1   0.0
O=C(O)[C@@]1([N+](=O)[O-])CCCOC[C@@H](CB(O)O)C1  0.1

## C5H13NO3 (±0.4 kcal/mol)

isomer           enthalpy above the lowest of these (kcal/mol)
COCC(O)(O)N(C)C  20.6
NCCC(O)(O)CCO    0.0
CN(C)CC(O)(O)CO  10.6

## C10H16N4S (±0.2 kcal/mol)

isomer                          enthalpy above the lowest of these (kcal/mol)
c1nsnc1CN[C@@]12CCC[C@@H]1CCN2  0.0
c1nsnc1CN[C@@]12CCC[C@H]1CCN2   11.1

## C12H20FNOS (±0.7 kcal/mol)

isomer                                   enthalpy above the lowest of these (kcal/mol)
OCC[C@@]1(/C=N/[C@@H]2CCCCS2)CC[C@@H]1F  22.9
CC(=O)[C@@]12CCSCC[C@H](F)[C@H]1CCCN2    0.0

## C7H15BrN2O2S (±0.2 kcal/mol)

isomer                               enthalpy above the lowest of these (kcal/mol)
C[C@@H]1CC[C@](Br)(S(N)(=O)=O)CNC1   0.0
C[C@@H]1CC[C@@](Br)(S(N)(=O)=O)CNC1  0.4

## C6H13NO2 (±0.4 kcal/mol)

isomer                     enthalpy above the lowest of these (kcal/mol)
NC[C@@H]1CO[C@H](CO)C1     12.6
NC[C@@H]1C[C@H](CO)CO1     10.5
CO[C@@H]1CO[C@@H](CN)C1    21.5
CO[C@@H]1CCC[C@@H](N)O1    5.0
NC[C@@H]1CCC[C@@H](O)O1    0.0
CO[C@@H]1C[C@@H](CN)CO1    15.6
CN(C)[C@@H]1CO[C@@H](O)C1  16.2
CN(C)[C@@H]1C[C@H](O)CO1   16.7